**Computed conformers of CN(C)/C(=C/c1ncsn1)c1cnccc1[Si](C)(C)C (isolated molecules, atoms numbered as in the SMILES, hydrogens last, machine-learned potential, ±0.4 kJ/mol)**

conformer: shape | ΔE (kJ/mol)
- 1: C1-N2-C4-C5 0°; C4-C5-C6-N7 161°; N2-C4-C11-C12 114°; C15-C16-Si17-C18 139° | 0.00
- 2: C1-N2-C4-C5 139°; C4-C5-C6-N7 -19°; N2-C4-C11-C12 115°; C15-C16-Si17-C18 138° | 0.18
- 3: C1-N2-C4-C5 4°; C4-C5-C6-N7 -178°; N2-C4-C11-C12 97°; C15-C16-Si17-C18 -5° | 3.77